Reaction thermochemistry (calculated, gas phase, 298.15 K, ±0.6 kcal/mol)

reaction: heat of reaction (kcal/mol); ΔG (kcal/mol)
C#CC1CC(=O)N(c2ccccc2)C1 + O[N+](=O)[O-] (nitric acid) ⇌ C#CC1CC(=O)N(c2cccc([N+](=O)[O-])c2)C1 + O (water): -30.8; -29.2
C#CC1CC(=O)N(c2ccccc2)C1 + O[N+](=O)[O-] (nitric acid) ⇌ C#CC1CC(=O)N(c2ccc([N+](=O)[O-])cc2)C1 + O (water): -31.0; -29.5
C#CC1CC(=O)N(c2ccccc2)C1 + ClCl (chlorine) ⇌ C#CC1CC(=O)N(c2cccc(Cl)c2)C1 + Cl (hydrogen chloride): -29.4; -28.8
C#CC1CC(=O)N(c2ccccc2)C1 + C (methane) ⇌ C#C (acetylene) + CC1CC(=O)N(c2ccccc2)C1: 5.4; 5.5
C#CC1CNC(=O)C1 + [H][H] (hydrogen) ⇌ C=CC1CNC(=O)C1: -41.1; -32.3
C#CC1CNC(=O)C1 + ClCl (chlorine) ⇌ C#CC1CC(=O)NC1Cl + Cl (hydrogen chloride): -31.9; -31.4
C#CC1CNC(=O)C1 + C (methane) ⇌ C#C (acetylene) + CC1CNC(=O)C1: 5.7; 5.8
C#CC1CNC(=O)C1 + ClCl (chlorine) ⇌ C#CC1(Cl)CNC(=O)C1 + Cl (hydrogen chloride): -26.9; -26.3
C#CN1CC(C(N)=O)CC1=O + [H][H] (hydrogen) ⇌ C=CN1CC(C(N)=O)CC1=O: -51.8; -42.4
C#CN1CC(C(N)=O)CC1=O + O (water) ⇌ C#CN1CC(C(=O)O)CC1=O + N (ammonia): 1.6; 2.0
C#CN1CC(C(N)=O)CC1=O + ClCl (chlorine) ⇌ C#CN1C(=O)CC(C(N)=O)C1Cl + Cl (hydrogen chloride): -29.8; -29.0
C#CN1CC(C(N)=O)CC1=O + C (methane) ⇌ C#CN1CC(C)CC1=O + NC=O (formamide): 7.0; 5.0
C#CN1CC(C2CC2)CC1=O + ClCl (chlorine) ⇌ C#CN1CC(C2CC2)C(Cl)C1=O + Cl (hydrogen chloride): -26.6; -25.8
C#CN1CC(C2CC2)CC1=O + [H][H] (hydrogen) ⇌ C#CN1CC(C(C)C)CC1=O: -37.8; -29.6
C#CN1CC(C2CC2)CC1=O + [H][H] (hydrogen) ⇌ C=CN1CC(C2CC2)CC1=O: -51.6; -42.3
C#CN1CC(C2CC2)CC1=O + [H][H] (hydrogen) ⇌ C#CN1CC(CCC)CC1=O: -36.0; -28.2
C#CN1CC(C=C)CC1=O + O (water) ⇌ C#CN1CC(CCO)CC1=O: -8.8; 2.4
C#CN1CC(C=C)CC1=O + BrBr (bromine) ⇌ C#CN1CC(C(Br)CBr)CC1=O: -28.8; -16.8
C#CN1CC(C=C)CC1=O + ClCl (chlorine) ⇌ C#CN1CC(C=C)C(Cl)C1=O + Cl (hydrogen chloride): -26.1; -25.4
C#CN1CC(C=C)CC1=O + Br (hydrogen bromide) ⇌ C#CN1CC(C(C)Br)CC1=O: -19.6; -8.6
C#CN1CC(CC)CC1=O + [H][H] (hydrogen) ⇌ C=CN1CC(CC)CC1=O: -51.6; -42.3
C#CN1CC(CC)CC1=O + C (methane) ⇌ C#CN1CC(C)CC1=O + CC (ethane): 2.8; 1.9
C#CN1CC(CC)CC1=O + ClCl (chlorine) ⇌ C#CN1CC(CC)C(Cl)C1=O + Cl (hydrogen chloride): -26.5; -25.9
C#CN1CC(CC)CC1=O + ClCl (chlorine) ⇌ C#CN1CC(CCCl)CC1=O + Cl (hydrogen chloride): -28.3; -27.5
C#CN1CC(Cc2ccccc2)CC1=O + O[N+](=O)[O-] (nitric acid) ⇌ C#CN1CC(Cc2ccc([N+](=O)[O-])cc2)CC1=O + O (water): -30.2; -28.6
C#CN1CC(Cc2ccccc2)CC1=O + ClCl (chlorine) ⇌ C#CN1CC(Cc2ccccc2Cl)CC1=O + Cl (hydrogen chloride): -30.1; -29.2
C#CN1CC(Cc2ccccc2)CC1=O + [H][H] (hydrogen) ⇌ C=CN1CC(Cc2ccccc2)CC1=O: -51.7; -42.4
C#CN1CC(Cc2ccccc2)CC1=O + ClCl (chlorine) ⇌ C#CN1CC(Cc2ccc(Cl)cc2)CC1=O + Cl (hydrogen chloride): -29.2; -28.5
C#CN1CC(Cl)CC1=O + ClCl (chlorine) ⇌ C#CN1CC(Cl)C(Cl)C1=O + Cl (hydrogen chloride): -25.7; -25.1
C#CN1CC(Cl)CC1=O + ClCl (chlorine) ⇌ C#CN1C(=O)CC(Cl)C1Cl + Cl (hydrogen chloride): -30.6; -30.0
C#CN1CC(Cl)CC1=O ⇌ C#CN1C=CCC1=O + Cl (hydrogen chloride): 12.3; 1.5
C#CN1CC(Cl)CC1=O + [H][H] (hydrogen) ⇌ C=CN1CC(Cl)CC1=O: -52.0; -42.7
C#CN1CC(F)CC1=O + ClCl (chlorine) ⇌ C#CN1CC(F)(Cl)CC1=O + Cl (hydrogen chloride): -29.4; -28.7
C#CN1CC(F)CC1=O + ClCl (chlorine) ⇌ C#CN1C(=O)CC(F)C1Cl + Cl (hydrogen chloride): -30.0; -29.3
C#CN1CC(F)CC1=O + [H][H] (hydrogen) ⇌ C=CN1CC(F)CC1=O: -52.0; -42.7
C#CN1CC(N(C)C)CC1=O + [H][H] (hydrogen) ⇌ C=CN1CC(N(C)C)CC1=O: -51.7; -42.4
C#CN1CC(N(C)C)CC1=O + ClCl (chlorine) ⇌ C#CN1C(=O)CC(N(C)C)C1Cl + Cl (hydrogen chloride): -30.4; -29.6
C#CN1CC(N(C)C)CC1=O + ClCl (chlorine) ⇌ C#CN1CC(N(C)CCl)CC1=O + Cl (hydrogen chloride): -33.5; -32.9
C#CN1CC(O)CC1=O ⇌ C#CN1CC(=O)CC1=O + [H][H] (hydrogen): 15.8; 6.7
C#CN1CC(O)CC1=O + ClCl (chlorine) ⇌ C#CN1CC(O)(Cl)CC1=O + Cl (hydrogen chloride): -32.4; -31.6
C#CN1CC(O)CC1=O + ClCl (chlorine) ⇌ C#CN1CC(O)C(Cl)C1=O + Cl (hydrogen chloride): -26.8; -25.9
C#CN1CC(O)CC1=O ⇌ C#CN1CC=CC1=O + O (water): 6.8; -4.4
C#CN1CC(OC(C)=O)CC1=O + O (water) ⇌ C#CN1CC(O)CC1=O + CC(=O)O (acetic acid): 4.1; 2.5
C#CN1CC(OC(C)=O)CC1=O + ClCl (chlorine) ⇌ C#CN1CC(OC(C)=O)C(Cl)C1=O + Cl (hydrogen chloride): -25.1; -24.5
C#CN1CC(OC(C)=O)CC1=O + C (methane) ⇌ C#CN1CC(OC=O)CC1=O + CC (ethane): 10.8; 10.5
C#CN1CC(OC(C)=O)CC1=O + [H][H] (hydrogen) ⇌ C=CN1CC(OC(C)=O)CC1=O: -52.0; -42.7